# Calculated bond dissociation enthalpy by substituent (gas phase, 298.15 K, ±0.03 eV)

{"substituent": "acetyl", "molecule": "CC(=O)c1cccc(C(=O)NCC2CC2)c1", "product": "CC(=O)c1cccc(C(=O)N[CH]C2CC2)c1 + [H]", "bond_dissociation_enthalpy_ev": 3.972}
{"substituent": "ethyl", "molecule": "CCc1cccc(C(=O)NCC2CC2)c1", "product": "CCc1cccc(C(=O)N[CH]C2CC2)c1 + [H]", "bond_dissociation_enthalpy_ev": 3.983}
{"substituent": "chloro", "molecule": "O=C(NCC1CC1)c1cccc(Cl)c1", "product": "O=C(N[CH]C1CC1)c1cccc(Cl)c1 + [H]", "bond_dissociation_enthalpy_ev": 3.990}
{"substituent": "mercapto", "molecule": "O=C(NCC1CC1)c1cccc(S)c1", "product": "O=C(N[CH]C1CC1)c1cccc(S)c1 + [H]", "bond_dissociation_enthalpy_ev": 3.994}
{"substituent": "acetoxy", "molecule": "CC(=O)Oc1cccc(C(=O)NCC2CC2)c1", "product": "CC(=O)Oc1cccc(C(=O)N[CH]C2CC2)c1 + [H]", "bond_dissociation_enthalpy_ev": 4.008}

{"substituent": "isopropyl", "molecule": "CC(=O)Oc1c[nH]c2cc(C(C)C)ccc12", "product": "CC(=O)Oc1c[nH]c2cc(C(C)C)[c]cc12 + [H]", "bond_dissociation_enthalpy_ev": 4.877}
{"substituent": "methylthio", "molecule": "CSc1ccc2c(OC(C)=O)c[nH]c2c1", "product": "CSc1[c]cc2c(OC(C)=O)c[nH]c2c1 + [H]", "bond_dissociation_enthalpy_ev": 4.885}
{"substituent": "H", "molecule": "CC(=O)Oc1c[nH]c2ccccc12", "product": "CC(=O)Oc1c[nH]c2cc[c]cc12 + [H]", "bond_dissociation_enthalpy_ev": 4.908}
{"substituent": "ethynyl", "molecule": "C#Cc1ccc2c(OC(C)=O)c[nH]c2c1", "product": "C#Cc1[c]cc2c(OC(C)=O)c[nH]c2c1 + [H]", "bond_dissociation_enthalpy_ev": 4.961}
{"substituent": "methylsulfonyl", "molecule": "CC(=O)Oc1c[nH]c2cc(S(C)(=O)=O)ccc12", "product": "CC(=O)Oc1c[nH]c2cc(S(C)(=O)=O)[c]cc12 + [H]", "bond_dissociation_enthalpy_ev": 4.977}

{"substituent": "4-fluorophenyl", "molecule": "O=C(O)N(Cc1ccccc1)c1ccc(F)cc1", "product": "O=[C]N(Cc1ccccc1)c1ccc(F)cc1 + [OH]", "bond_dissociation_enthalpy_ev": 4.655}
{"substituent": "trimethylsilyl", "molecule": "C[Si](C)(C)N(Cc1ccccc1)C(=O)O", "product": "C[Si](C)(C)N([C]=O)Cc1ccccc1 + [OH]", "bond_dissociation_enthalpy_ev": 4.677}
{"substituent": "2-oxopropyl", "molecule": "CC(=O)CN(Cc1ccccc1)C(=O)O", "product": "CC(=O)CN([C]=O)Cc1ccccc1 + [OH]", "bond_dissociation_enthalpy_ev": 4.703}
{"substituent": "chloro", "molecule": "O=C(O)N(Cl)Cc1ccccc1", "product": "O=[C]N(Cl)Cc1ccccc1 + [OH]", "bond_dissociation_enthalpy_ev": 4.703}
{"substituent": "H", "molecule": "O=C(O)NCc1ccccc1", "product": "O=[C]NCc1ccccc1 + [OH]", "bond_dissociation_enthalpy_ev": 4.738}